Calculated reaction thermochemistry (isolated molecules, 298.15 K, ±0.7 kcal/mol)

reaction	type	heat of reaction (kcal/mol)	Gibbs energy of reaction (kcal/mol)	log10 K
CC(=O)C1COC(N(C)C)C1 + methane (C) ⇌ ethane (CC) + CN(C)C1CC(C=O)CO1	exchange of groups with methane	8.8	8.8	-6.5
CC(=O)C1COC(N(C)C)C1 + methane (C) ⇌ CC1COC(N(C)C)C1 + acetaldehyde (CC=O)	exchange of groups with methane	8.3	6.5	-4.8